# Computed vibrations (gas phase, harmonic)

## O=C(c1nnoc1F)N1CCCC[C@H]2C[C@H]3CCCCC[C@H]3C[C@H]21, C18H26FN3O2

Frequencies (harmonic, cm-1): 21, 35, 47, 59, 80, 106, 135, 143, 157, 184, 190, 213, 229, 249, 264, 287, 313, 318, 327, 347, 350, 369, 398, 408, 411, 424, 449, 498, 508, 517, 550, 563, 572, 625, 650, 674, 697, 712, 729, 738, 755, 783, 813, 833, 848, 852, 865, 887, 894, 912, 939, 968, 983, 985, 987, 997, 1009, 1019, 1045, 1058, 1067, 1084, 1095, 1107, 1116, 1136, 1146, 1152, 1160, 1167, 1185, 1208, 1227, 1232, 1240, 1246, 1249, 1256, 1272, 1287, 1298, 1301, 1310, 1317, 1326, 1342, 1356, 1362, 1370, 1372, 1378, 1383, 1385, 1393, 1395, 1398, 1401, 1402, 1404, 1409, 1410, 1416, 1440, 1453, 1482, 1483, 1487, 1488, 1491, 1492, 1497, 1500, 1502, 1506, 1510, 1522, 1655, 1702, 2989, 3006, 3008, 3010, 3013, 3014, 3014, 3017, 3020, 3023, 3026, 3032, 3041, 3051, 3058, 3060, 3060, 3065, 3068, 3070, 3071, 3073, 3078, 3098, 3103, 3129
Zero-point energy: 271.8 kcal/mol
Entropy at 298.15 K (vibrations below 60 cm^-1 counted as 60): 615.1 J/(mol K)
Rotational constants (GHz): 0.472, 0.123, 0.106

## O=C(c1nnoc1F)N1CCCC[C@H]2C[C@H]3CCCCC[C@@H]3C[C@@H]21, C18H26FN3O2

Frequencies (harmonic, cm-1): 24, 33, 51, 61, 84, 103, 116, 150, 166, 167, 188, 205, 242, 254, 262, 279, 288, 306, 315, 335, 343, 352, 396, 409, 412, 426, 455, 472, 484, 514, 541, 555, 574, 578, 644, 675, 700, 719, 747, 757, 769, 783, 801, 820, 845, 859, 878, 880, 915, 926, 948, 968, 974, 979, 987, 1014, 1031, 1040, 1056, 1058, 1086, 1094, 1098, 1108, 1118, 1128, 1142, 1146, 1151, 1165, 1177, 1191, 1223, 1232, 1237, 1239, 1250, 1261, 1278, 1287, 1293, 1303, 1312, 1318, 1326, 1341, 1342, 1353, 1358, 1367, 1377, 1382, 1384, 1388, 1395, 1395, 1400, 1402, 1403, 1406, 1408, 1413, 1437, 1452, 1482, 1483, 1485, 1488, 1491, 1492, 1493, 1498, 1501, 1507, 1508, 1513, 1657, 1703, 2964, 2978, 2996, 3004, 3010, 3013, 3014, 3015, 3018, 3023, 3026, 3032, 3040, 3053, 3057, 3059, 3062, 3064, 3066, 3069, 3072, 3072, 3081, 3091, 3093, 3128
Zero-point energy: 271.4 kcal/mol
Entropy at 298.15 K (vibrations below 60 cm^-1 counted as 60): 618.1 J/(mol K)
Rotational constants (GHz): 0.343, 0.160, 0.122

## O=C(c1nnon1)[C@H](CN[C@H]1CCCCN1)c1cnon1, C11H15N7O3

Frequencies (harmonic, cm-1): 32, 39, 44, 60, 66, 76, 95, 105, 136, 160, 204, 208, 256, 269, 276, 304, 345, 348, 399, 455, 481, 490, 510, 536, 571, 611, 637, 649, 668, 690, 710, 752, 769, 815, 830, 854, 871, 885, 891, 912, 926, 938, 943, 958, 965, 982, 995, 1012, 1037, 1045, 1063, 1070, 1080, 1098, 1120, 1148, 1164, 1180, 1192, 1205, 1240, 1250, 1292, 1298, 1302, 1328, 1343, 1371, 1375, 1376, 1390, 1395, 1400, 1416, 1442, 1466, 1473, 1482, 1490, 1491, 1492, 1494, 1506, 1508, 1562, 1611, 1773, 2925, 3021, 3022, 3027, 3031, 3042, 3070, 3071, 3082, 3089, 3098, 3098, 3302, 3465, 3568
Zero-point energy: 178.1 kcal/mol
Entropy at 298.15 K (vibrations below 60 cm^-1 counted as 60): 581.4 J/(mol K)
Rotational constants (GHz): 0.391, 0.255, 0.177